## Vibrations (calculated, isolated molecules, harmonic)

### C=C[C@H](C=O)B(O)O, C4H7BO3

Harmonic vibrations (cm^-1): 51, 59, 114, 191, 223, 256, 373, 384, 458, 549, 599, 640, 661, 749, 770, 941, 946, 984, 1017, 1026, 1083, 1102, 1163, 1185, 1251, 1332, 1362, 1420, 1455, 1465, 1692, 1746, 2956, 3000, 3144, 3154, 3239, 3710, 3852
Zero-point energy: 301 kJ/mol
Entropy at 298.15 K (vibrations below 60 cm^-1 counted as 60): 387.6 J/(mol K)
Rotational constants (GHz): 2.419, 1.807, 1.088

### CS[C@]1(O)CC[C@H](S[C@H](C(F)F)P(C)C)[C@@H]1N, C10H20F2NOPS2

Harmonic vibrations (cm^-1): 38, 41, 50, 64, 82, 88, 112, 126, 141, 152, 157, 180, 186, 210, 221, 223, 250, 262, 275, 288, 305, 321, 334, 354, 382, 388, 420, 429, 509, 521, 547, 633, 647, 674, 717, 730, 737, 774, 786, 820, 825, 846, 883, 923, 928, 931, 950, 965, 972, 981, 987, 994, 1001, 1058, 1076, 1078, 1105, 1151, 1171, 1174, 1191, 1222, 1257, 1280, 1294, 1304, 1315, 1316, 1329, 1331, 1352, 1362, 1380, 1400, 1403, 1407, 1466, 1472, 1475, 1478, 1482, 1487, 1496, 1503, 1646, 3026, 3028, 3041, 3051, 3064, 3064, 3079, 3086, 3105, 3114, 3116, 3119, 3127, 3136, 3141, 3142, 3157, 3492, 3584, 3810
Zero-point energy: 791 kJ/mol
Entropy at 298.15 K (vibrations below 60 cm^-1 counted as 60): 624.7 J/(mol K)
Rotational constants (GHz): 0.687, 0.184, 0.170

### CS[C@]1(O)CC[C@H](S[C@@H](C(F)F)P(C)C)[C@@H]1N, C10H20F2NOPS2

Harmonic vibrations (cm^-1): 15, 42, 46, 55, 73, 90, 107, 116, 141, 152, 158, 190, 195, 214, 222, 236, 250, 268, 273, 284, 303, 307, 324, 335, 351, 392, 414, 433, 454, 506, 536, 572, 638, 691, 725, 737, 769, 783, 798, 807, 820, 840, 888, 901, 923, 925, 948, 971, 973, 981, 986, 1000, 1050, 1055, 1078, 1088, 1107, 1132, 1145, 1168, 1196, 1217, 1237, 1255, 1279, 1300, 1316, 1318, 1332, 1336, 1352, 1362, 1379, 1382, 1394, 1421, 1464, 1469, 1474, 1475, 1475, 1486, 1496, 1498, 1637, 3015, 3024, 3029, 3045, 3050, 3066, 3075, 3090, 3107, 3111, 3112, 3116, 3132, 3140, 3143, 3154, 3156, 3509, 3600, 3809
Zero-point energy: 790 kJ/mol
Entropy at 298.15 K (vibrations below 60 cm^-1 counted as 60): 628.3 J/(mol K)
Rotational constants (GHz): 0.595, 0.193, 0.175